## Calculated effects of one substituent (gas phase, 298.15 K, ±2 kJ/mol)

### Bond dissociation enthalpy

substituent,molecule,product,bond dissociation enthalpy (kJ/mol)
dimethylamino,CN(C)c1cc(Br)[nH]n1,CN(C)C1=N[N]C(Br)=C1 + [H],365.9
amino,Nc1cc(Br)[nH]n1,NC1=N[N]C(Br)=C1 + [H],381.7
acetamido,CC(=O)Nc1cc(Br)[nH]n1,CC(=O)NC1=N[N]C(Br)=C1 + [H],400.4
hydroxy,Oc1cc(Br)[nH]n1,OC1=N[N]C(Br)=C1 + [H],404.7
cyclopropyl,Brc1cc(C2CC2)n[nH]1,BrC1=CC(C2CC2)=N[N]1 + [H],413.7
acetoxy,CC(=O)Oc1cc(Br)[nH]n1,CC(=O)OC1=N[N]C(Br)=C1 + [H],417.5
benzyl,Brc1cc(Cc2ccccc2)n[nH]1,BrC1=CC(Cc2ccccc2)=N[N]1 + [H],425.4
H,Brc1ccn[nH]1,BrC1=CC=N[N]1 + [H],437.3
methoxycarbonyl,COC(=O)c1cc(Br)[nH]n1,COC(=O)C1=N[N]C(Br)=C1 + [H],442.1
carboxy,O=C(O)c1cc(Br)[nH]n1,O=C(O)C1=N[N]C(Br)=C1 + [H],443.8
trifluoromethyl,FC(F)(F)c1cc(Br)[nH]n1,FC(F)(F)C1=N[N]C(Br)=C1 + [H],444.6
nitro,O=[N+]([O-])c1cc(Br)[nH]n1,O=[N+]([O-])C1=N[N]C(Br)=C1 + [H],450.6

substituent,molecule,product,bond dissociation enthalpy (kJ/mol)
vinyl,C=CCOC(=O)CP(=O)(O)O,[CH2]C=C + [O]C(=O)CP(=O)(O)O,326.0
mercapto,O=C(CP(=O)(O)O)OCS,[O]C(=O)CP(=O)(O)O + [CH2]S,360.7
chloro,O=C(CP(=O)(O)O)OCCl,[O]C(=O)CP(=O)(O)O + [CH2]Cl,370.7
amino,NCOC(=O)CP(=O)(O)O,[CH2]N + [O]C(=O)CP(=O)(O)O,381.3
cyclopropyl,O=C(CP(=O)(O)O)OCC1CC1,[O]C(=O)CP(=O)(O)O + [CH2]C1CC1,381.4
H,COC(=O)CP(=O)(O)O,[CH3] + [O]C(=O)CP(=O)(O)O,383.0
tert-butyl,CC(C)(C)COC(=O)CP(=O)(O)O,[CH2]C(C)(C)C + [O]C(=O)CP(=O)(O)O,397.4
acetoxy,CC(=O)OCOC(=O)CP(=O)(O)O,[CH2]OC(C)=O + [O]C(=O)CP(=O)(O)O,404.2

### Proton affinity

substituent,molecule,product,proton affinity (kJ/mol)
trifluoromethyl,N#CC(N)(CO)C(F)(F)F,N#CC([NH3+])(CO)C(F)(F)F,820.5
bromo,N#CC(N)(Br)CO,N#CC([NH3+])(Br)CO,826.3
H,N#CC(N)CO,N#CC([NH3+])CO,854.8
ethynyl,C#CC(N)(C#N)CO,C#CC([NH3+])(C#N)CO,857.3
methyl,CC(N)(C#N)CO,CC([NH3+])(C#N)CO,868.3
4-chlorophenyl,N#CC(N)(CO)c1ccc(Cl)cc1,N#CC([NH3+])(CO)c1ccc(Cl)cc1,869.7
isopropenyl,C=C(C)C(N)(C#N)CO,C=C(C)C([NH3+])(C#N)CO,875.9
2-oxopropyl,CC(=O)CC(N)(C#N)CO,CC(=O)CC([NH3+])(C#N)CO,903.2